Enthalpies of isomers (calculated, isolated molecules, 298.15 K):

C7H9Cl (±0.8 kJ/mol):

isomer: enthalpy above the lowest of these (kJ/mol)
C#C[C@@H]1CC[C@@H]1CCl: 3
C#C[C@@H]1CC[C@H]1CCl: 0

C7H17N4O2PSSi (±1.1 kJ/mol):

C[P@@](c1noc(NN)n1)[C@H](O)S[Si](C)(C)C: 4
C[P@@](c1noc(NN)n1)[C@@H](O)S[Si](C)(C)C: 0

C9H8ClNS2 (±2 kJ/mol):

N#Cc1ccc(CSSCCl)cc1: 0
N#CCSSCc1ccc(Cl)cc1: 5